Binding of pairs of molecules, calculated (isolated molecules, best geometry found, against the relaxed molecules far apart, ±0.4 kJ/mol)

pair                                                   binding energy (kJ/mol)  closest contact
COC(=O)C=S with toluene (Cc1ccccc1)                    26                       O···H 2.50 Å
C=C(C)CN with acetylene (C#C)                          16                       N···H 2.24 Å
hydrogen bromide (Br) with benzonitrile (N#Cc1ccccc1)  21                       H···N 2.07 Å
O=C1CCO1 with fluoroform (FC(F)F)                      21                       O···H 2.36 Å
C[C@@H](F)C(F)F with formaldehyde (C=O)                15                       F···H 2.53 Å
CS[C@@H](O)Cl with acetamide (CC(N)=O)                 44                       H···O 1.70 Å
O=CC(=O)Br with c1cnc[nH]1                             40                       C···N 2.56 Å
CCCO[SiH3] with acetaldehyde (CC=O)                    18                       H···O 2.61 Å
CBCC#N with chloromethane (CCl)                        28                       B···Cl 2.43 Å
CN(C)[P@@H]CCl with acetaldehyde (CC=O)                16                       H···H 2.38 Å
N[C@@H]1CCN=N1 with formamide (NC=O)                   28                       N···H 2.11 Å
CO[SiH2]P(C)C with trimethylamine (CN(C)C)             18                       H···H 2.55 Å